Geometry, computed (isolated molecules, Å, at the energy minimum)

15
C3H5NO5S
H 1.7613 3.1181 -0.9760
H -0.2244 0.4449 2.1477
N -1.9655 -2.6357 -0.5481
H 1.3517 1.4382 -1.3729
C 0.3869 0.4864 1.2499
H 1.3958 0.1438 1.4672
O -1.5526 -0.5218 0.4010
O 0.3752 -0.8508 -0.7635
H 2.6096 1.7906 -0.1611
C 1.6579 2.1119 -0.5777
C -0.1915 -0.3738 0.1686
O -2.1649 -1.1639 -0.6877
O -1.3716 -3.0094 0.4094
O -2.4721 -3.1909 -1.4683
S 0.4042 2.2123 0.7114
SMILES: CSCC(=O)OO[N+](=O)[O-]

23
C7H14BrN
C -0.3837 0.4555 -2.3485
Br 2.2056 -1.2193 0.9850
H -0.1744 -1.8400 1.2008
C 0.0272 0.0214 2.3510
H 0.2647 -2.4817 -0.9288
C 0.2874 -0.8603 1.1427
H -0.4068 2.1771 -0.0126
N 0.1735 -0.4310 -1.3411
H 0.0013 1.4639 -2.2194
H -1.0432 -0.0252 2.5675
H 1.2449 1.5764 -0.1352
H 1.4491 1.6450 2.1661
C 0.2808 1.4140 0.3458
H -0.2077 2.1911 2.3470
H -1.3136 -0.0233 0.0848
H -1.3425 -1.9233 -1.4586
C -0.2560 -1.7953 -1.5928
H -1.4848 0.4941 -2.3084
H 0.5621 -0.3125 3.2362
C -0.2085 0.0035 -0.0144
C 0.4200 1.4321 1.8850
H -0.0904 0.1028 -3.3354
H -0.0051 -2.0650 -2.6168
SMILES: CN(C)[C@@H]1CCC[C@@H]1Br

18
C4H12OSi
H 1.0978 2.9942 -0.1362
H 1.1945 0.1533 -0.4395
Si -0.0663 2.6940 0.7240
H 0.0862 3.4506 1.9860
C -0.0500 -1.4853 0.1561
H -0.5381 0.0099 -1.9422
H 0.1298 -3.4158 -0.8135
C 0.2355 -2.3602 -1.0565
H -1.0783 -1.6299 0.4934
H -1.2980 3.1527 0.0608
H -0.4579 -2.1517 -1.8723
C 0.1582 -0.0030 -0.1117
H 0.6411 0.6353 1.8773
H 0.6053 -1.7741 0.9809
H -1.0805 0.5988 1.5312
H 1.2507 -2.2031 -1.4233
C -0.1048 0.8577 1.1115
O -0.7254 0.4767 -1.1259
SMILES: CC[C@@H](O)C[SiH3]

30
C10H18O2
H -0.2791 -0.4715 -1.6467
C -0.9858 1.1170 -0.4237
H 3.2601 -0.8420 -0.9899
H -2.8420 0.2397 -1.1118
H 2.9047 0.6754 0.9458
H 1.9209 -1.2803 -2.0523
H 1.3245 2.2828 -1.0454
H -1.1725 -2.0098 -0.2325
C -1.4068 -0.7917 1.4930
H -3.0830 1.6447 -0.0950
C 1.4040 0.1640 -0.5173
H 1.3268 1.3599 1.3082
C -2.6637 -0.1617 0.9392
H 1.4102 1.1915 -2.4332
C -0.5696 -1.2839 0.3164
H 1.6354 -0.3573 1.5907
C 1.8327 0.4767 0.9166
O -1.7185 -1.8335 2.3744
C -0.1124 -0.1362 -0.6177
H -0.8522 -0.0046 2.0223
C -2.4565 0.7637 -0.2320
H -2.6728 -1.7753 2.5201
H 0.2761 -1.8361 0.7200
C 1.7592 1.3534 -1.4113
H -0.8849 1.7725 -1.2868
C 2.1897 -1.0484 -1.0204
H 2.8411 1.4857 -1.4441
O -3.7520 -0.4490 1.3905
H -0.6422 1.6910 0.4396
H 2.0085 -1.9367 -0.4165
SMILES: CC(C)(C)[C@@H]1CCC(=O)[C@@H](O)C1

12
C4H3N3O2
N 1.4799 1.0556 0.7329
H 2.4950 1.3482 -1.0059
C 1.6159 0.8863 -0.5803
C -0.4429 -0.1537 0.6248
O -1.6378 -0.5263 2.5800
H -1.1413 -0.9471 -1.2497
N -1.5907 -0.7148 1.3847
C -0.3785 -0.3784 -0.7445
C 0.7141 0.1756 -1.3718
H 0.8742 0.0695 -2.4339
O -2.4116 -1.3358 0.7197
N 0.4238 0.5208 1.3442
SMILES: O=[N+]([O-])c1cccnn1

27
C8H15NO3
H -1.3739 0.2746 -3.2574
N 0.1437 2.5483 2.0158
H 2.3876 -0.8295 1.0419
O 0.9001 0.4815 -0.8092
H -0.8804 0.8646 0.1799
O -1.1445 2.0407 2.2716
C -1.1161 0.1605 -2.2015
H 0.8948 0.6569 -2.7929
H -1.4829 2.6644 2.9172
C 0.1696 0.6692 0.3943
H 1.7345 2.1822 0.8778
C -0.1166 -1.8029 0.2971
C 0.2083 0.8860 -1.9789
H -0.2997 -2.6816 0.9194
C 1.6166 -0.8711 1.8122
H 1.6590 -1.8556 2.2789
H -1.9272 0.6214 -1.6366
C -1.0944 -1.3239 -1.8566
H -0.5036 -0.5463 1.9965
H 1.8506 -0.1311 2.5757
H 0.0460 1.9695 -1.9713
H 0.7291 -2.0217 -0.3586
C 0.2413 -0.6271 1.2027
O -1.2835 -1.5807 -0.4738
C 0.7319 1.8551 1.1222
H -0.1657 -1.7886 -2.2021
H -1.9249 -1.8145 -2.3643
SMILES: C[C@@H]1COCCCO[C@@H]1/C=N\O